Conformers (computed, isolated molecules, atoms numbered as in the SMILES, hydrogens last, machine-learned potential, ±0.4 kJ/mol):

**CC(C)(CCO)C(N)=O**

{"conformer": "1", "shape": "C1-C2-C4-C5 52°; C2-C4-C5-O6 50°; C4-C5-O6-H20 44°; C1-C2-C7-N8 28°; C2-C7-N8-H21 -176°; hydrogen bond O6-H···O9 2.22 Å", "delta_e_kj_per_mol": 0.0}
{"conformer": "2", "shape": "C1-C2-C4-C5 175°; C2-C4-C5-O6 77°; C4-C5-O6-H20 -70°; C1-C2-C7-N8 18°; C2-C7-N8-H21 176°; hydrogen bond O6-H···O9 1.92 Å", "delta_e_kj_per_mol": 1.9}
{"conformer": "3", "shape": "C1-C2-C4-C5 72°; C2-C4-C5-O6 101°; C4-C5-O6-H20 -49°; C1-C2-C7-N8 31°; C2-C7-N8-H21 178°; hydrogen bond O6-H···O9 1.93 Å", "delta_e_kj_per_mol": 6.7}
{"conformer": "4", "shape": "C1-C2-C4-C5 162°; C2-C4-C5-O6 56°; C4-C5-O6-H20 64°; C1-C2-C7-N8 158°; C2-C7-N8-H21 170°; hydrogen bond N8-H···O6 2.17 Å", "delta_e_kj_per_mol": 9.6}
{"conformer": "5", "shape": "C1-C2-C4-C5 -28°; C2-C4-C5-O6 -68°; C4-C5-O6-H20 -180°; C1-C2-C7-N8 95°; C2-C7-N8-H21 -14°; hydrogen bond N8-H···O6 1.88 Å", "delta_e_kj_per_mol": 9.9}

**CC(C)(CCO)S(C)(=O)=O**

{"conformer": "1", "shape": "C1-C2-C4-C5 -179°; C2-C4-C5-O6 81°; C4-C5-O6-H21 -81°; C1-C2-S7-C8 70°; hydrogen bond O6-H···O10 1.92 Å", "delta_e_kj_per_mol": 0.0}
{"conformer": "2", "shape": "C1-C2-C4-C5 77°; C2-C4-C5-O6 -54°; C4-C5-O6-H21 86°; C1-C2-S7-C8 68°; hydrogen bond O6-H···O9 2.04 Å", "delta_e_kj_per_mol": 6.0}
{"conformer": "3", "shape": "C1-C2-C4-C5 76°; C2-C4-C5-O6 -53°; C4-C5-O6-H21 83°; C1-C2-S7-C8 -177°; hydrogen bond O6-H···O9 2.02 Å", "delta_e_kj_per_mol": 8.9}
{"conformer": "4", "shape": "C1-C2-C4-C5 -85°; C2-C4-C5-O6 60°; C4-C5-O6-H21 173°; C1-C2-S7-C8 56°", "delta_e_kj_per_mol": 13.4}
{"conformer": "5", "shape": "C1-C2-C4-C5 177°; C2-C4-C5-O6 168°; C4-C5-O6-H21 170°; C1-C2-S7-C8 52°", "delta_e_kj_per_mol": 14.9}

**CC(C)(CCO)[N+](=O)[O-]**

{"conformer": "1", "shape": "C1-C2-C4-C5 173°; C2-C4-C5-O6 50°; C4-C5-O6-H20 54°; C1-C2-N7-O8 85°", "delta_e_kj_per_mol": 0.0}
{"conformer": "2", "shape": "C1-C2-C4-C5 -60°; C2-C4-C5-O6 78°; C4-C5-O6-H20 -178°; C1-C2-N7-O8 177°", "delta_e_kj_per_mol": 3.8}
{"conformer": "3", "shape": "C1-C2-C4-C5 178°; C2-C4-C5-O6 -79°; C4-C5-O6-H20 79°; C1-C2-N7-O8 -30°; hydrogen bond O6-H···O9 2.09 Å", "delta_e_kj_per_mol": 3.9}
{"conformer": "4", "shape": "C1-C2-C4-C5 -62°; C2-C4-C5-O6 -179°; C4-C5-O6-H20 176°; C1-C2-N7-O8 -177°", "delta_e_kj_per_mol": 5.2}
{"conformer": "5", "shape": "C1-C2-C4-C5 -45°; C2-C4-C5-O6 -60°; C4-C5-O6-H20 -174°; C1-C2-N7-O8 -1°", "delta_e_kj_per_mol": 6.6}

**CC(C)(CCc1ccccc1)C(N)=O**

{"conformer": "1", "shape": "C1-C2-C4-C5 -47°; C2-C4-C5-C6 -56°; C4-C5-C6-C7 123°; C1-C2-C12-N13 -1°; C2-C12-N13-H30 170°", "delta_e_kj_per_mol": 0.0}
{"conformer": "2", "shape": "C1-C2-C4-C5 178°; C2-C4-C5-C6 -174°; C4-C5-C6-C7 79°; C1-C2-C12-N13 111°; C2-C12-N13-H30 3°", "delta_e_kj_per_mol": 0.3}
{"conformer": "3", "shape": "C1-C2-C4-C5 -177°; C2-C4-C5-C6 176°; C4-C5-C6-C7 -89°; C1-C2-C12-N13 61°; C2-C12-N13-H30 -173°", "delta_e_kj_per_mol": 2.8}
{"conformer": "4", "shape": "C1-C2-C4-C5 -64°; C2-C4-C5-C6 -78°; C4-C5-C6-C7 106°; C1-C2-C12-N13 -178°; C2-C12-N13-H30 -167°", "delta_e_kj_per_mol": 3.8}

**CC(C)(CCl)C(F)(F)F**

{"conformer": "1", "shape": "C1-C2-C4-Cl5 62°; C1-C2-C6-F7 -60°", "delta_e_kj_per_mol": 0.0}
{"conformer": "2", "shape": "C1-C2-C4-Cl5 -52°; C1-C2-C6-F7 -64°", "delta_e_kj_per_mol": 6.7}

**CC(C)(CCl)C1CC1**

{"conformer": "1", "shape": "C1-C2-C4-Cl5 61°; C1-C2-C6-C7 -38°", "delta_e_kj_per_mol": 0.0}
{"conformer": "2", "shape": "C1-C2-C4-Cl5 -61°; C1-C2-C6-C7 -163°", "delta_e_kj_per_mol": 0.5}
{"conformer": "3", "shape": "C1-C2-C4-Cl5 61°; C1-C2-C6-C7 83°", "delta_e_kj_per_mol": 5.6}
{"conformer": "4", "shape": "C1-C2-C4-Cl5 174°; C1-C2-C6-C7 175°", "delta_e_kj_per_mol": 8.6}